A relaxed molecule, calculated positions (Å). Atoms in the order of the SMILES, hydrogens last

{"atoms": ["C", "C", "C", "C", "C", "O", "C", "P", "O", "O", "O", "C", "H", "H", "H", "H", "H", "H", "H", "H", "H", "H", "H", "H", "H", "H", "H"],
 "positions": [[2.117, -2.179, 0.399], [0.957, -1.343, 0.927], [1.128, -1.08, 2.419], [0.827, -0.036, 0.153], [0.585, -0.212, -1.338], [0.088, 1.052, -1.784], [-0.703, 1.613, -0.718], [-2.413, 1.453, -1.287], [-2.948, 0.097, -1.185], [-3.237, 2.548, -0.488], [-2.366, 2.108, -2.727], [-0.388, 0.813, 0.552], [1.98, -2.452, -0.647], [2.22, -3.101, 0.972], [3.056, -1.628, 0.484], [0.027, -1.902, 0.777], [0.282, -0.532, 2.832], [2.033, -0.497, 2.602], [1.219, -2.018, 2.967], [1.739, 0.553, 0.287], [1.481, -0.421, -1.916], [-0.16, -0.995, -1.514], [-0.438, 2.667, -0.631], [-4.022, 2.154, -0.098], [-1.649, 1.717, -3.242], [-0.192, 1.467, 1.398], [-1.22, 0.154, 0.804]]}

Bonds of each atom but hydrogen, with their lengths:
C1: C2 1.524, H13 1.090, H14 1.090, H15 1.092
C2: C1 1.524, C3 1.525, C4 1.525, H16 1.095
C3: C2 1.525, H17 1.089, H18 1.092, H19 1.090
C4: C2 1.525, C5 1.521, C12 1.535, H20 1.094
C5: C4 1.521, O6 1.430, H21 1.087, H22 1.095
O6: C5 1.430, C7 1.441
C7: O6 1.441, P8 1.809, C12 1.534, H23 1.090
P8: C7 1.809, O9 1.461, O10 1.586, O11 1.583
O9: P8 1.461
O10: P8 1.586, H24 0.961
O11: P8 1.583, H25 0.966
C12: C4 1.535, C7 1.534, H26 1.087, H27 1.091

Double bond: P8=O9

SMILES: CC(C)[C@H]1CO[C@@H](P(=O)(O)O)C1